**Computed reaction energies (isolated molecules, 298.15 K, machine-learned potential, ±0.6 kcal/mol)**

{"reaction": "C=CCC(N)CC(C)(C)C + ClCl → C=CC(Cl)C(N)CC(C)(C)C + Cl", "type": "chlorination of a saturated carbon", "heat_of_reaction_kcal_per_mol": -30.5, "delta_g_kcal_per_mol": -29.6}
{"reaction": "C=CCC(N)CC(C)(C)C + Br → CC(Br)CC(N)CC(C)(C)C", "type": "addition of hydrogen bromide to the C=C bond", "heat_of_reaction_kcal_per_mol": -18.5, "delta_g_kcal_per_mol": -7.1}
{"reaction": "C=CCC(N)CC(C)=O + NO → C=CCC(N)CC(C)=NO + O", "type": "oxime formation", "heat_of_reaction_kcal_per_mol": -9.4, "delta_g_kcal_per_mol": -7.8}
{"reaction": "C=CCC(N)CC(C)=O + Cl → CC(=O)CC(N)CCCCl", "type": "addition of hydrogen chloride to the C=C bond", "heat_of_reaction_kcal_per_mol": -14.0, "delta_g_kcal_per_mol": -3.1}
{"reaction": "C=CCC(N)CC(C)C + O → CC(C)CC(N)CCCO", "type": "addition of water to the C=C bond", "heat_of_reaction_kcal_per_mol": -11.0, "delta_g_kcal_per_mol": 1.6}
{"reaction": "C=CCC(N)CC(C)C + Br → CC(C)CC(N)CC(C)Br", "type": "addition of hydrogen bromide to the C=C bond", "heat_of_reaction_kcal_per_mol": -20.0, "delta_g_kcal_per_mol": -9.1}
{"reaction": "C=CCC(N)CC(F)(F)F + O → CC(O)CC(N)CC(F)(F)F", "type": "addition of water to the C=C bond", "heat_of_reaction_kcal_per_mol": -11.0, "delta_g_kcal_per_mol": 0.1}
{"reaction": "C=CCC(N)CC(F)(F)F + ClCl → C=CCC(N)C(Cl)C(F)(F)F + Cl", "type": "chlorination of a saturated carbon", "heat_of_reaction_kcal_per_mol": -25.8, "delta_g_kcal_per_mol": -24.9}
{"reaction": "C=CCC(N)CCO + [H][H] → CCCC(N)CCO", "type": "hydrogenation of the C=C bond", "heat_of_reaction_kcal_per_mol": -28.0, "delta_g_kcal_per_mol": -19.5}
{"reaction": "C=CCC(N)CCO + C → C=CCCN + CCCO", "type": "exchange of groups with methane", "heat_of_reaction_kcal_per_mol": 8.2, "delta_g_kcal_per_mol": 5.3}
{"reaction": "C=CCC(N)CCc1ccccc1 + C → C=CCC(N)CC + Cc1ccccc1", "type": "exchange of groups with methane", "heat_of_reaction_kcal_per_mol": 3.3, "delta_g_kcal_per_mol": 0.0}
{"reaction": "C=CCC(N)CCc1ccccc1 + Cl → CC(Cl)CC(N)CCc1ccccc1", "type": "addition of hydrogen chloride to the C=C bond", "heat_of_reaction_kcal_per_mol": -17.3, "delta_g_kcal_per_mol": -6.7}
{"reaction": "C=CCC(N)CN + O → CC(O)CC(N)CN", "type": "addition of water to the C=C bond", "heat_of_reaction_kcal_per_mol": -12.6, "delta_g_kcal_per_mol": -0.8}
{"reaction": "C=CCC(N)CN + Br → CC(Br)CC(N)CN", "type": "addition of hydrogen bromide to the C=C bond", "heat_of_reaction_kcal_per_mol": -19.0, "delta_g_kcal_per_mol": -8.2}
{"reaction": "C=CCC(N)C[N+](=O)[O-] + O → NC(CCCO)C[N+](=O)[O-]", "type": "addition of water to the C=C bond", "heat_of_reaction_kcal_per_mol": -9.0, "delta_g_kcal_per_mol": 2.6}
{"reaction": "C=CCC(N)C[N+](=O)[O-] + BrBr → NC(CC(Br)CBr)C[N+](=O)[O-]", "type": "addition of bromine to the C=C bond", "heat_of_reaction_kcal_per_mol": -29.3, "delta_g_kcal_per_mol": -17.7}